Calculated bond dissociation enthalpies (isolated molecules, 298.15 K, machine-learned potential, ±0.4 kcal/mol)

C=COCC=O:

| bond | radicals formed | bond dissociation enthalpy (kcal/mol) |
| --- | --- | --- |
| C-O | C=C[O] + [CH2]C=O | 56.4 |
| C-C | [CH2]OC=C + [CH]=O | 79.9 |
| C-H | C=CO[CH]C=O + [H] | 86.1 |
| C-H | C=COC[C]=O + [H] | 89.8 |
| C-O | [CH]=C + [O]CC=O | 100.8 |
| C-H | C=[C]OCC=O + [H] | 110.7 |
| C-H | [CH]=COCC=O + [H] | 112.9 |

C=COCCCl:

| bond | radicals formed | bond dissociation enthalpy (kcal/mol) |
| --- | --- | --- |
| C-O | C=C[O] + [CH2]CCl | 64.8 |
| C-Cl | [CH2]COC=C + [Cl] | 84.5 |
| C-C | [CH2]OC=C + [CH2]Cl | 86.9 |
| C-H | C=CO[CH]CCl + [H] | 95.3 |
| C-H | C=COC[CH]Cl + [H] | 98.8 |
| C-O | [CH]=C + [O]CCCl | 100.8 |
| C-H | C=[C]OCCCl + [H] | 110.0 |
| C-H | [CH]=COCCCl + [H] | 113.3 |

C=COCCO:

| bond | radicals formed | bond dissociation enthalpy (kcal/mol) |
| --- | --- | --- |
| C-O | C=C[O] + [CH2]CO | 67.4 |
| C-C | [CH2]OC=C + [CH2]O | 86.8 |
| C-H | C=COC[CH]O + [H] | 95.7 |
| C-O | [CH2]COC=C + [OH] | 95.9 |
| C-H | C=CO[CH]CO + [H] | 98.0 |
| C-O | [CH]=C + [O]CCO | 101.3 |
| O-H | C=COCC[O] + [H] | 106.9 |
| C-H | C=[C]OCCO + [H] | 110.0 |
| C-H | [CH]=COCCO + [H] | 113.0 |

C=COCCc1ccccc1:

| bond | radicals formed | bond dissociation enthalpy (kcal/mol) |
| --- | --- | --- |
| C-O | C=C[O] + [CH2]Cc1ccccc1 | 66.9 |
| C-C | [CH2]OC=C + [CH2]c1ccccc1 | 77.0 |
| C-H | C=COC[CH]c1ccccc1 + [H] | 90.2 |
| C-H | C=CO[CH]Cc1ccccc1 + [H] | 97.5 |
| C-O | [CH]=C + [O]CCc1ccccc1 | 101.2 |
| C-C | [CH2]COC=C + [c]1ccccc1 | 103.7 |
| C-H | C=[C]OCCc1ccccc1 + [H] | 109.7 |
| C-H | C=COCCc1c[c]ccc1 + [H] | 112.6 |
| C-H | C=COCCc1[c]cccc1 + [H] | 112.6 |
| C-H | C=COCCc1cc[c]cc1 + [H] | 112.9 |
| C-H | [CH]=COCCc1ccccc1 + [H] | 113.3 |

C=COCN:

| bond | radicals formed | bond dissociation enthalpy (kcal/mol) |
| --- | --- | --- |
| C-O | C=C[O] + [CH2]N | 64.0 |
| C-N | [CH2]OC=C + [NH2] | 89.9 |
| C-H | C=CO[CH]N + [H] | 97.0 |
| C-O | [CH]=C + NC[O] | 100.5 |
| N-H | C=COC[NH] + [H] | 102.8 |
| C-H | C=[C]OCN + [H] | 108.0 |
| C-H | [CH]=COCN + [H] | 114.0 |

C=COCN(C)C:

| bond | radicals formed | bond dissociation enthalpy (kcal/mol) |
| --- | --- | --- |
| C-O | C=C[O] + [CH2]N(C)C | 61.7 |
| C-N | C=COC[N]C + [CH3] | 81.7 |
| C-N | [CH2]OC=C + C[N]C | 82.5 |
| C-H | [CH2]N(C)COC=C + [H] | 93.9 |
| C-H | C=CO[CH]N(C)C + [H] | 94.7 |
| C-O | [CH]=C + CN(C)C[O] | 100.5 |
| C-H | C=[C]OCN(C)C + [H] | 108.7 |
| C-H | [CH]=COCN(C)C + [H] | 112.5 |

C=COCNC(C)=O:

| bond | radicals formed | bond dissociation enthalpy (kcal/mol) |
| --- | --- | --- |
| C-O | C=C[O] + [CH2]NC(C)=O | 61.7 |
| C-C | C=COCN[C]=O + [CH3] | 89.0 |
| C-H | C=CO[CH]NC(C)=O + [H] | 95.5 |
| C-N | C=COC[NH] + C[C]=O | 96.0 |
| C-N | [CH2]OC=C + CC([NH])=O | 96.6 |
| C-H | [CH2]C(=O)NCOC=C + [H] | 98.5 |
| C-O | [CH]=C + CC(=O)NC[O] | 100.5 |
| N-H | C=COC[N]C(C)=O + [H] | 109.3 |
| C-H | C=[C]OCNC(C)=O + [H] | 109.7 |
| C-H | [CH]=COCNC(C)=O + [H] | 113.5 |

C=COCO:

| bond | radicals formed | bond dissociation enthalpy (kcal/mol) |
| --- | --- | --- |
| C-O | C=C[O] + [CH2]O | 67.8 |
| C-H | C=CO[CH]O + [H] | 96.5 |
| C-O | [CH2]OC=C + [OH] | 98.0 |
| C-O | [CH]=C + [O]CO | 98.3 |
| O-H | C=COC[O] + [H] | 105.2 |
| C-H | C=[C]OCO + [H] | 108.9 |
| C-H | [CH]=COCO + [H] | 112.4 |